Computed positions (pm) and forces (nN, ±0.014), distorted molecules. Atoms in the order of the SMILES, hydrogens last

## CC(=O)CC[C@H](O)[C@H](O)CC#N

Energy above the relaxed shape: 1646 zJ

25
positions, forces
C 174.7 -275.9 -271.2 4.317 3.350 1.717
C 86.9 -176.3 -204.4 -8.323 -0.599 8.593
O -40.3 -210.0 -180.3 8.594 3.033 -2.628
C 147.6 -51.7 -101.3 -13.631 7.698 -31.259
C 54.2 55.2 -79.2 2.441 2.829 7.597
C -17.3 35.2 48.2 4.981 -10.035 11.030
O -103.8 -106.3 87.1 3.626 2.273 -11.518
C -95.4 128.3 118.4 -1.277 11.580 -17.428
O -13.1 252.3 110.3 -0.558 -0.481 2.956
C -159.2 100.9 230.1 -7.882 -2.771 19.468
C -242.1 229.6 296.0 17.792 -30.378 -9.210
N -289.5 320.6 314.4 -14.372 26.926 6.122
H 116.7 -362.2 -278.5 -0.974 -2.297 -1.235
H 221.9 -233.7 -363.2 -0.871 -1.073 0.836
H 263.1 -294.9 -197.2 -2.348 0.482 -2.016
H 203.2 -85.5 -47.9 17.684 -11.123 19.142
H 222.0 -11.8 -198.9 -2.268 -0.976 4.384
H 104.7 154.6 -57.1 -0.986 -1.728 -1.337
H -25.6 61.9 -135.5 -5.021 1.002 -7.396
H 70.6 13.3 131.9 -2.525 0.718 -2.889
H -93.9 -136.5 -28.0 -1.256 0.336 7.293
H -173.5 170.4 44.2 0.366 -2.071 0.714
H -74.0 319.6 144.4 0.832 0.156 -0.234
H -244.2 16.0 248.7 4.089 2.899 -2.283
H -74.2 77.7 304.9 -2.431 0.252 -0.421

## CC(C)[C@H]1CC1=O

Energy above the relaxed shape: 440 zJ

17
positions, forces
C -89.5 -57.6 142.0 -0.036 -0.070 -0.029
C 22.7 -2.4 55.1 0.065 -0.095 0.625
C 150.8 -83.3 70.6 0.061 0.002 -0.154
C -19.5 0.7 -90.1 -4.579 -10.469 8.499
C -107.2 120.1 -142.1 -13.140 2.224 2.977
C 15.1 94.5 -167.9 28.080 13.236 -18.224
O 129.0 147.8 -237.4 -10.033 -4.767 6.197
H -110.6 -161.2 115.1 -0.010 0.021 0.013
H -61.9 -55.3 247.4 0.037 0.004 -0.024
H -181.3 -0.1 129.5 0.014 0.003 0.003
H 43.1 100.7 85.6 -0.004 -0.003 -0.103
H 184.2 -83.8 174.3 -0.053 0.037 -0.011
H 134.2 -186.8 40.3 -0.002 -0.017 0.012
H 230.6 -42.3 8.7 -0.021 0.010 0.002
H -42.9 -95.8 -134.0 -0.112 -0.126 0.165
H -132.3 197.4 -70.5 -0.091 0.020 -0.008
H -183.5 98.4 -215.5 -0.181 -0.010 0.066

## C=C[C@H](N)N/C=C\CCO

Energy above the relaxed shape: 319 zJ

24
positions, forces
C -101.1 -44.6 -347.2 -0.035 0.021 -0.002
C -104.3 49.3 -253.0 -0.034 -0.010 -0.006
C 11.2 85.8 -164.2 0.031 0.065 -0.069
N 133.2 16.1 -203.9 -0.023 0.011 -0.023
N -23.0 53.8 -27.1 0.015 0.159 0.207
C 59.3 107.1 71.8 0.507 1.525 -0.673
C 99.0 46.5 184.7 -1.606 3.326 -2.663
C 43.4 -83.3 203.2 10.603 -5.861 9.605
C -65.1 -107.5 296.7 -2.695 0.826 -0.585
O -174.9 -69.2 215.7 -3.189 0.249 0.259
H -188.7 -66.2 -406.5 0.007 0.006 0.006
H -11.8 -102.4 -365.7 0.027 -0.022 0.001
H -195.3 104.8 -233.8 0.017 -0.002 -0.001
H 22.7 195.0 -166.9 -0.006 -0.019 -0.001
H 162.8 46.1 -296.0 -0.021 -0.017 0.051
H 207.3 39.6 -139.2 0.017 0.010 0.004
H -44.9 -44.2 -15.0 -0.014 0.013 -0.056
H 87.5 210.1 53.2 0.187 0.017 -0.305
H 154.5 106.4 255.6 -0.184 -0.671 0.317
H 147.0 -135.1 285.4 -3.457 1.487 -2.882
H 62.5 -158.5 133.1 -0.885 -1.114 -2.781
H -61.9 -47.6 388.2 0.403 -0.009 -0.171
H -83.3 -211.2 324.7 0.476 0.031 -0.305
H -160.0 21.4 187.4 -0.143 -0.021 0.073

## CS(=O)(=O)COC(=N)Cc1ccc(C#N)cc1

Energy above the relaxed shape: 513 zJ

29
positions, forces
C -99.1 -221.0 -51.8 0.010 0.009 0.009
S -200.4 -140.9 -171.9 -0.059 -0.023 0.048
O -114.6 -71.1 -262.9 0.024 0.031 -0.025
O -297.9 -234.0 -220.1 0.011 0.005 0.001
C -293.8 -18.9 -78.9 0.007 0.008 -0.063
O -209.6 84.1 -31.9 -0.010 0.007 -0.020
C -167.7 76.9 97.0 0.017 -0.009 -0.010
N -212.5 -10.8 176.3 0.006 -0.005 0.034
C -60.8 180.3 120.7 0.014 0.031 -0.001
C 72.3 128.2 71.3 -0.141 0.045 0.133
C 95.2 109.8 -65.2 0.179 -0.089 -0.337
C 215.3 56.7 -109.8 -1.802 0.724 -0.324
C 314.5 22.2 -17.7 -18.208 7.991 6.633
C 418.9 -23.6 -56.0 36.882 -16.218 -13.414
N 539.7 -76.8 -99.5 -16.127 7.104 5.806
C 292.7 40.7 118.8 -1.195 0.597 1.513
C 171.8 93.1 162.5 0.301 -0.106 0.037
H -47.2 -299.7 -106.2 0.002 0.000 0.004
H -27.8 -149.5 -11.6 -0.006 -0.016 -0.013
H -162.1 -262.5 26.3 -0.002 -0.001 -0.008
H -361.9 23.8 -152.2 0.016 -0.011 0.026
H -347.3 -68.6 1.5 -0.003 -0.005 0.015
H -170.4 -0.8 268.0 -0.007 -0.004 -0.003
H -55.3 202.3 227.1 0.004 -0.006 -0.011
H -88.0 271.4 67.4 0.008 -0.013 0.003
H 18.2 134.3 -136.9 -0.009 0.003 0.000
H 232.3 41.5 -215.4 0.083 -0.033 0.055
H 369.9 14.1 189.6 0.015 -0.015 -0.117
H 155.0 107.3 268.4 -0.011 0.003 0.031

## OB(O)/N=C\C=C\C1CCC1

Energy above the relaxed shape: 36 zJ

23
positions, forces
O 241.2 -382.6 -92.5 -1.933 1.022 -9.844
B 112.8 -356.1 -139.7 1.190 -0.327 1.222
O 91.7 -348.6 -274.3 0.560 -0.118 0.314
N 4.2 -346.4 -44.6 -0.114 0.119 -0.157
C -42.2 -240.6 8.4 0.005 -0.046 -0.030
C 4.9 -104.2 -15.5 -0.048 -0.035 0.044
C -51.1 1.3 45.3 0.012 -0.013 -0.014
C -10.5 142.5 26.6 -0.006 0.024 0.003
C 19.3 228.4 152.4 0.026 -0.002 -0.009
C -47.6 348.0 81.5 -0.076 -0.024 0.018
C -120.0 246.5 -9.5 0.058 0.025 0.004
H 247.6 -389.7 -5.0 0.326 -0.638 8.401
H -0.2 -332.9 -295.3 -0.028 -0.002 0.056
H -125.5 -249.2 78.6 0.001 0.007 0.025
H 87.4 -90.8 -84.7 0.027 0.016 -0.018
H -133.4 -16.4 114.2 0.005 -0.003 -0.006
H 72.5 149.5 -43.9 -0.013 -0.003 0.010
H 123.1 237.5 183.5 -0.004 -0.005 0.001
H -40.6 194.2 236.8 -0.008 -0.003 0.005
H -108.8 415.0 141.5 0.019 -0.006 -0.009
H 25.1 406.4 25.5 0.023 0.014 -0.019
H -215.8 216.8 33.0 -0.017 -0.001 0.009
H -133.3 270.7 -114.6 -0.007 -0.002 -0.009

## NC(=O)[C@H]1O[C@H]1CF

Energy above the relaxed shape: 42 zJ

14
positions, forces
N -154.7 102.2 -67.2 -0.029 -0.031 0.003
C -22.1 127.2 -75.7 0.015 0.032 -0.012
O 33.4 175.6 -172.2 0.012 0.001 -0.006
C 56.8 89.6 46.7 -0.156 -0.029 -0.053
O -13.5 24.5 152.5 0.079 0.034 -0.069
C 85.6 -50.1 81.1 -0.064 -0.664 0.420
C 39.0 -163.6 -3.7 -0.361 -2.597 2.054
F 19.9 -286.7 84.1 0.675 4.247 -3.013
H -214.1 132.1 -142.3 0.002 -0.003 -0.003
H -193.8 70.8 19.7 -0.007 0.006 0.011
H 128.1 165.3 76.7 0.043 -0.022 -0.010
H 175.1 -69.8 139.0 -0.025 0.018 -0.035
H 114.3 -187.3 -78.8 -0.082 -0.505 0.366
H -55.7 -141.1 -52.0 -0.105 -0.486 0.346

## C=CC/C(=N\O)C(C)C

Energy above the relaxed shape: 246 zJ

22
positions, forces
C 203.0 48.1 201.7 -0.046 0.003 0.045
C 181.9 -34.4 99.4 0.085 -0.039 -0.023
C 48.3 -95.1 66.9 0.309 -0.311 -0.957
C 2.4 -58.3 -71.8 1.915 -2.294 -8.659
N 59.7 -121.2 -199.5 -7.235 7.780 11.496
O 149.3 -206.8 -148.4 2.790 -2.921 -2.116
C -105.2 45.0 -92.3 0.482 -0.513 -0.195
C -239.6 -5.8 -40.1 -0.096 -0.018 -0.011
C -68.1 177.8 -26.8 -0.046 0.120 -0.061
H 122.8 76.7 268.6 0.021 -0.011 -0.024
H 301.0 88.9 221.6 0.016 0.014 -0.004
H 263.4 -61.5 33.5 -0.001 0.018 0.000
H 55.9 -203.8 72.3 0.041 -0.098 0.070
H -25.4 -62.2 140.1 -0.083 0.028 -0.144
H 172.8 -238.4 -235.8 1.878 -1.833 0.582
H -113.1 59.4 -200.1 -0.038 0.046 -0.059
H -267.4 -99.6 -88.1 0.021 0.030 0.017
H -317.6 67.5 -60.2 -0.025 0.030 0.011
H -236.6 -22.1 67.7 0.010 0.000 -0.019
H 27.0 215.3 -64.3 -0.003 -0.017 0.002
H -145.2 252.2 -47.5 -0.003 0.001 0.013
H -59.9 167.6 81.3 0.005 -0.014 0.033

## COC(=O)C(=O)c1cccs1

Energy above the relaxed shape: 132 zJ

17
positions, forces
C 286.1 225.7 -16.2 -2.228 0.956 -1.060
O 247.4 95.4 10.0 -6.156 -2.121 0.735
C 107.3 87.4 29.7 3.025 -4.781 0.330
O 25.8 172.6 29.8 -0.199 2.906 -0.512
C 65.5 -60.1 66.0 2.408 -0.444 0.944
O 147.6 -126.1 129.5 -1.604 0.631 -1.043
C -68.7 -110.3 30.4 0.203 6.348 -2.946
C -168.0 -35.1 -44.5 0.853 -7.242 3.292
C -281.2 -124.4 -61.7 2.303 2.494 0.455
C -265.9 -246.6 -2.1 1.509 0.912 -0.678
S -107.8 -266.6 65.0 -2.134 -2.031 0.621
H 248.6 261.1 -111.6 -0.579 0.288 -0.047
H 257.1 288.0 64.4 -0.379 1.437 0.886
H 386.9 218.5 -24.1 4.925 0.312 -0.145
H -156.6 65.1 -72.1 0.027 1.717 -0.650
H -365.1 -90.0 -116.6 -1.360 -0.202 -0.346
H -336.8 -324.8 -5.1 -0.612 -1.179 0.166